Computed conformers of CS[C@H]1CNCC[C@]1(/C=N\c1ccccc1)[C@H](C)c1ccccc1 (gas phase, atoms numbered as in the SMILES, hydrogens last, machine-learned potential, ±0.1 kcal/mol):

conformer: shape, relative energy (kcal/mol)
1: C1-S2-C3-C4 82°; C7-C8-C9-N10 -13°; C9-N10-C11-C12 -77°; C7-C8-C17-C18 64°; C8-C17-C19-C20 83°; S2 on C3 equatorial; C9 on C8 axial; C17 on C8 equatorial, 0.00
2: C1-S2-C3-C4 82°; C7-C8-C9-N10 -136°; C9-N10-C11-C12 -84°; C7-C8-C17-C18 46°; C8-C17-C19-C20 -106°; S2 on C3 equatorial; C9 on C8 axial; C17 on C8 equatorial, 2.11
3: C1-S2-C3-C4 78°; C7-C8-C9-N10 -3°; C9-N10-C11-C12 105°; C7-C8-C17-C18 68°; C8-C17-C19-C20 -93°, 5.42
4: C1-S2-C3-C4 -32°; C7-C8-C9-N10 -21°; C9-N10-C11-C12 -70°; C7-C8-C17-C18 -72°; C8-C17-C19-C20 -80°; S2 on C3 equatorial; C9 on C8 axial; C17 on C8 equatorial, 5.97